# Bond dissociation enthalpies of NC(=O)c1cccc(S(=O)(=O)NCF)c1 (computed, gas phase, 298.15 K, machine-learned potential, ±0.03 eV)

| bond | radicals formed | bond dissociation enthalpy (eV) |
| --- | --- | --- |
| C-N | [NH2] + O=[C]c1cccc(S(=O)(=O)NCF)c1 | 4.324 |
| C-C | N[C]=O + O=S(=O)(NCF)c1c[c]ccc1 | 4.392 |
| C-S | NC(=O)c1c[c]ccc1 + O=[S](=O)NCF | 3.743 |
| N-S | NC(=O)c1cccc([S](=O)=O)c1 + [NH]CF | 3.231 |
| C-N | [NH]S(=O)(=O)c1cccc(C(N)=O)c1 + [CH2]F | 4.154 |
| C-F | [CH2]NS(=O)(=O)c1cccc(C(N)=O)c1 + [F] | 4.860 |
| N-H | [NH]C(=O)c1cccc(S(=O)(=O)NCF)c1 + [H] | 4.842 |
| C-H | NC(=O)c1[c]ccc(S(=O)(=O)NCF)c1 + [H] | 4.875 |
| C-H | NC(=O)c1c[c]cc(S(=O)(=O)NCF)c1 + [H] | 4.920 |
| C-H | NC(=O)c1cc[c]c(S(=O)(=O)NCF)c1 + [H] | 4.990 |
| N-H | NC(=O)c1cccc(S(=O)(=O)[N]CF)c1 + [H] | 4.628 |
| C-H | NC(=O)c1cccc(S(=O)(=O)N[CH]F)c1 + [H] | 4.366 |
| C-H | NC(=O)c1[c]c(S(=O)(=O)NCF)ccc1 + [H] | 4.879 |